# Electron affinities of radicals, calculated (gas phase, 298.15 K, ±2 kJ/mol)

radical: anion, electron affinity (kJ/mol)
CC(C)(C)c1ccc(C[NH])nc1: CC(C)(C)c1ccc(C[NH-])nc1, 96